Computed heats of reaction (gas phase, 298.15 K, ±0.03 eV):

{"reaction": "C=Cc1cc(C(N)=O)c(Cl)c([N+](=O)[O-])c1 + Cl → C=Cc1cc(C(N)=O)cc([N+](=O)[O-])c1 + ClCl", "type": "reverse of the chlorination of the aromatic ring", "heat_of_reaction_ev": 0.828, "gibbs_energy_of_reaction_ev": 0.805}
{"reaction": "C=Cc1cc(N)cc(C(N)=O)c1 + 2 O → C=Cc1cc(C(N)=O)cc([N+](=O)[O-])c1 + 3 [H][H]", "type": "reverse of the reduction of the nitro group with hydrogen", "heat_of_reaction_ev": 4.788, "gibbs_energy_of_reaction_ev": 4.647}
{"reaction": "C=Cc1cc(C(N)=O)cc([N+](=O)[O-])c1[N+](=O)[O-] + O → C=Cc1cc(C(N)=O)cc([N+](=O)[O-])c1 + O[N+](=O)[O-]", "type": "reverse of the nitration of the aromatic ring with nitric acid", "heat_of_reaction_ev": 0.750, "gibbs_energy_of_reaction_ev": 0.675}
{"reaction": "NC(=O)c1cc(C(Br)CBr)cc([N+](=O)[O-])c1 → C=Cc1cc(C(N)=O)cc([N+](=O)[O-])c1 + BrBr", "type": "reverse of the addition of bromine to the C=C bond", "heat_of_reaction_ev": 1.106, "gibbs_energy_of_reaction_ev": 0.582}
{"reaction": "CCc1cc(C(N)=O)cc([N+](=O)[O-])c1 → C=Cc1cc(C(N)=O)cc([N+](=O)[O-])c1 + [H][H]", "type": "reverse of the hydrogenation of the C=C bond", "heat_of_reaction_ev": 1.250, "gibbs_energy_of_reaction_ev": 0.875}
{"reaction": "CC(Br)c1cc(C(N)=O)cc([N+](=O)[O-])c1 → C=Cc1cc(C(N)=O)cc([N+](=O)[O-])c1 + Br", "type": "reverse of the addition of hydrogen bromide to the C=C bond", "heat_of_reaction_ev": 0.688, "gibbs_energy_of_reaction_ev": 0.205}
{"reaction": "C=Cc1cc([N+](=O)[O-])cc(C(N)=O)c1[N+](=O)[O-] + O → C=Cc1cc(C(N)=O)cc([N+](=O)[O-])c1 + O[N+](=O)[O-]", "type": "reverse of the nitration of the aromatic ring with nitric acid", "heat_of_reaction_ev": 0.902, "gibbs_energy_of_reaction_ev": 0.829}
{"reaction": "NC(=O)c1cc(CCCl)cc([N+](=O)[O-])c1 → C=Cc1cc(C(N)=O)cc([N+](=O)[O-])c1 + Cl", "type": "reverse of the addition of hydrogen chloride to the C=C bond", "heat_of_reaction_ev": 0.554, "gibbs_energy_of_reaction_ev": 0.075}
{"reaction": "COC(C)=O + COOC(C)=O → COOC(=O)COC(C)=O + C", "type": "reverse of the exchange of groups with methane", "heat_of_reaction_ev": -0.062, "gibbs_energy_of_reaction_ev": 0.078}
{"reaction": "CC(=O)O + COOC(=O)CO → COOC(=O)COC(C)=O + O", "type": "reverse of the hydrolysis of the C(=O)-O bond", "heat_of_reaction_ev": -0.081, "gibbs_energy_of_reaction_ev": 0.004}
{"reaction": "COOC(=O)COC(=O)CCl + Cl → COOC(=O)COC(C)=O + ClCl", "type": "reverse of the chlorination of a saturated carbon", "heat_of_reaction_ev": 0.959, "gibbs_energy_of_reaction_ev": 0.916}
{"reaction": "CC(=O)OCC(=O)O + CO → COOC(=O)COC(C)=O + [H][H]", "type": "reverse of the reduction of the peroxide with hydrogen", "heat_of_reaction_ev": 3.200, "gibbs_energy_of_reaction_ev": 3.364}
{"reaction": "COOC(=O)C(Cl)OC(C)=O + Cl → COOC(=O)COC(C)=O + ClCl", "type": "reverse of the chlorination of a saturated carbon", "heat_of_reaction_ev": 1.058, "gibbs_energy_of_reaction_ev": 1.032}